**Enthalpies of homolysis, computed (gas phase, 298.15 K, ±2 kJ/mol)**

CC(=O)NCNS(=O)(=O)c1cccc(C(N)=O)c1

bond,radicals formed,enthalpy of homolysis (kJ/mol)
N-S,CC(=O)NC[NH] + NC(=O)c1cccc([S](=O)=O)c1,332.5
C-S,CC(=O)NCN[S](=O)=O + NC(=O)c1c[c]ccc1,368.0
C-N,[CH2]NC(C)=O + [NH]S(=O)(=O)c1cccc(C(N)=O)c1,377.1
C-C,[CH3] + NC(=O)c1cccc(S(=O)(=O)NCN[C]=O)c1,381.3
C-H,CC(=O)N[CH]NS(=O)(=O)c1cccc(C(N)=O)c1 + [H],401.7
C-N,CC([NH])=O + [CH2]NS(=O)(=O)c1cccc(C(N)=O)c1,408.9
C-H,[CH2]C(=O)NCNS(=O)(=O)c1cccc(C(N)=O)c1 + [H],417.3
C-N,CC(=O)NCNS(=O)(=O)c1cccc([C]=O)c1 + [NH2],421.8
C-N,C[C]=O + [NH]CNS(=O)(=O)c1cccc(C(N)=O)c1,427.9
C-C,CC(=O)NCNS(=O)(=O)c1c[c]ccc1 + N[C]=O,428.4
N-H,CC(=O)NC[N]S(=O)(=O)c1cccc(C(N)=O)c1 + [H],438.3
N-H,CC(=O)[N]CNS(=O)(=O)c1cccc(C(N)=O)c1 + [H],458.1
C-H,CC(=O)NCNS(=O)(=O)c1[c]c(C(N)=O)ccc1 + [H],466.0
N-H,CC(=O)NCNS(=O)(=O)c1cccc(C([NH])=O)c1 + [H],469.7
C-H,CC(=O)NCNS(=O)(=O)c1c[c]cc(C(N)=O)c1 + [H],473.9
C-H,CC(=O)NCNS(=O)(=O)c1[c]ccc(C(N)=O)c1 + [H],480.2
C-H,CC(=O)NCNS(=O)(=O)c1cc[c]c(C(N)=O)c1 + [H],482.5

O=C1C=CC=CC1Br

bond,radicals formed,enthalpy of homolysis (kJ/mol)
C-Br,O=C1[CH]C=CC=C1 + [Br],154.6
C-H,O=C1C=CC=C[C]1Br + [H],284.9
C-H,O=C1C=[C]C=CC1Br + [H],463.7
C-H,O=C1C=CC=[C]C1Br + [H],467.9
C-H,O=C1C=C[C]=CC1Br + [H],472.1
C-H,O=C1[C]=CC=CC1Br + [H],478.5

NC(=O)c1cccc(OCCO)c1

bond,radicals formed,enthalpy of homolysis (kJ/mol)
C-O,NC(=O)c1cccc([O])c1 + [CH2]CO,290.9
C-C,[CH2]Oc1cccc(C(N)=O)c1 + [CH2]O,362.1
C-H,NC(=O)c1cccc(OC[CH]O)c1 + [H],400.3
C-O,[CH2]COc1cccc(C(N)=O)c1 + [OH],400.9
C-H,NC(=O)c1cccc(O[CH]CO)c1 + [H],408.7
C-N,[NH2] + O=[C]c1cccc(OCCO)c1,411.1
C-C,N[C]=O + OCCOc1c[c]ccc1,422.0
C-O,NC(=O)c1c[c]ccc1 + [O]CCO,430.5
O-H,NC(=O)c1cccc(OCC[O])c1 + [H],448.5
N-H,[NH]C(=O)c1cccc(OCCO)c1 + [H],462.8
C-H,NC(=O)c1[c]ccc(OCCO)c1 + [H],468.0
C-H,NC(=O)c1[c]c(OCCO)ccc1 + [H],468.6
C-H,NC(=O)c1c[c]cc(OCCO)c1 + [H],472.4
C-H,NC(=O)c1cc[c]c(OCCO)c1 + [H],475.2

FCC=CCS

bond,radicals formed,enthalpy of homolysis (kJ/mol)
C-S,[CH2]C=CCF + [SH],252.9
C-H,FCC=C[CH]S + [H],345.1
C-H,F[CH]C=CCS + [H],352.6
S-H,FCC=CC[S] + [H],367.0
C-C,[CH]=CCF + [CH2]S,400.3
C-F,[F] + [CH2]C=CCS,405.3
C-C,[CH2]F + [CH]=CCS,429.2
C-H,FCC=[C]CS + [H],453.4
C-H,FC[C]=CCS + [H],463.2

CN(C)c1ccc2cccc(C(C)(C)C)c2c1

bond,radicals formed,enthalpy of homolysis (kJ/mol)
C-N,[CH3] + C[N]c1ccc2cccc(C(C)(C)C)c2c1,286.5
C-C,C[C](C)c1cccc2ccc(N(C)C)cc12 + [CH3],311.3
C-H,[CH2]N(C)c1ccc2cccc(C(C)(C)C)c2c1 + [H],377.4
C-C,CN(C)c1ccc2ccc[c]c2c1 + C[C](C)C,390.6
C-N,C[N]C + CC(C)(C)c1cccc2cc[c]cc12,397.1
C-H,[CH2]C(C)(C)c1cccc2ccc(N(C)C)cc12 + [H],415.5
C-H,CN(C)c1[c]c2c(C(C)(C)C)cccc2cc1 + [H],448.1
C-H,CN(C)c1ccc2cc[c]c(C(C)(C)C)c2c1 + [H],458.8
C-H,CN(C)c1[c]cc2cccc(C(C)(C)C)c2c1 + [H],465.5
C-H,CN(C)c1c[c]c2cccc(C(C)(C)C)c2c1 + [H],470.9
C-H,CN(C)c1ccc2c[c]cc(C(C)(C)C)c2c1 + [H],471.3
C-H,CN(C)c1ccc2[c]ccc(C(C)(C)C)c2c1 + [H],473.1

O=[N+]([O-])C1=CC1c1ccc(F)cc1

bond,radicals formed,enthalpy of homolysis (kJ/mol)
C-N,O=[N+][O-] + Fc1ccc(C2[C]=C2)cc1,242.8
C-H,O=[N+]([O-])C1=C[C]1c1ccc(F)cc1 + [H],349.8
C-C,O=[N+]([O-])C1=C[CH]1 + Fc1cc[c]cc1,403.4
C-H,O=[N+]([O-])C1=[C]C1c1ccc(F)cc1 + [H],459.0
C-H,O=[N+]([O-])C1=CC1c1[c]cc(F)cc1 + [H],474.4
C-H,O=[N+]([O-])C1=CC1c1c[c]c(F)cc1 + [H],482.7
C-F,O=[N+]([O-])C1=CC1c1cc[c]cc1 + [F],529.7

CC(=O)OC1CC(c2ccccc2)CCC1=O

bond,radicals formed,enthalpy of homolysis (kJ/mol)
C-O,CC([O])=O + O=C1[CH]CC(c2ccccc2)CC1,338.2
C-H,CC(=O)OC1C[C](c2ccccc2)CCC1=O + [H],371.5
C-H,CC(=O)O[C]1CC(c2ccccc2)CCC1=O + [H],376.2
C-H,CC(=O)OC1CC(c2ccccc2)C[CH]C1=O + [H],388.8
C-C,[CH3] + O=[C]OC1CC(c2ccccc2)CCC1=O,400.1
C-H,[CH2]C(=O)OC1CC(c2ccccc2)CCC1=O + [H],413.2
C-H,CC(=O)OC1CC(c2ccccc2)[CH]CC1=O + [H],414.0
C-H,CC(=O)OC1[CH]C(c2ccccc2)CCC1=O + [H],417.4
C-C,CC(=O)OC1C[CH]CCC1=O + [c]1ccccc1,426.3
C-O,C[C]=O + [O]C1CC(c2ccccc2)CCC1=O,428.8
C-H,CC(=O)OC1CC(c2[c]cccc2)CCC1=O + [H],468.5
C-H,CC(=O)OC1CC(c2c[c]ccc2)CCC1=O + [H],471.2
C-H,CC(=O)OC1CC(c2cc[c]cc2)CCC1=O + [H],473.0